Bond strengths (computed, isolated molecules, 298.15 K, some bonds left out, from a machine-learned potential, ±0.5 kcal/mol)

COc1ncccc1N:

| bond | radicals formed | bond dissociation enthalpy (kcal/mol) |
| --- | --- | --- |
| C-H | COc1nc[c]cc1N + [H] | 114.0 |
| C-H | COc1ncc[c]c1N + [H] | 113.2 |
| C-H | COc1n[c]ccc1N + [H] | 109.4 |
| C-N | COc1[c]cccn1 + [NH2] | 106.4 |
| C-O | C[O] + Nc1[c]nccc1 | 104.2 |
| C-H | [CH2]Oc1ncccc1N + [H] | 98.4 |
| N-H | COc1ncccc1[NH] + [H] | 89.3 |
| C-O | [CH3] + Nc1cccnc1[O] | 62.0 |

CP(C)c1cccnc1:

| bond | radicals formed | bond dissociation enthalpy (kcal/mol) |
| --- | --- | --- |
| C-H | CP(C)c1c[c]cnc1 + [H] | 112.7 |
| C-H | CP(C)c1[c]ccnc1 + [H] | 110.6 |
| C-H | CP(C)c1cc[c]nc1 + [H] | 107.1 |
| C-H | CP(C)c1[c]nccc1 + [H] | 105.9 |
| C-H | [CH2]P(C)c1cccnc1 + [H] | 97.1 |
| C-P | C[P]C + [c]1cccnc1 | 85.5 |
| C-P | [CH3] + C[P]c1cccnc1 | 70.3 |

CS(=O)c1ccccn1:

| bond | radicals formed | bond dissociation enthalpy (kcal/mol) |
| --- | --- | --- |
| C-H | CS(=O)c1[c]cccn1 + [H] | 116.4 |
| C-H | CS(=O)c1cc[c]cn1 + [H] | 113.9 |
| C-H | CS(=O)c1c[c]ccn1 + [H] | 112.0 |
| C-H | CS(=O)c1ccc[c]n1 + [H] | 108.4 |
| C-H | [CH2]S(=O)c1ccccn1 + [H] | 102.1 |
| C-S | C[S]=O + [c]1ccccn1 | 62.2 |
| C-S | [CH3] + O=[S]c1ccccn1 | 52.5 |

CS(=O)c1cccnc1:

| bond | radicals formed | bond dissociation enthalpy (kcal/mol) |
| --- | --- | --- |
| C-H | CS(=O)c1c[c]cnc1 + [H] | 113.3 |
| C-H | CS(=O)c1[c]ccnc1 + [H] | 112.6 |
| C-H | CS(=O)c1cc[c]nc1 + [H] | 108.1 |
| C-H | CS(=O)c1[c]nccc1 + [H] | 106.6 |
| C-H | [CH2]S(=O)c1cccnc1 + [H] | 102.5 |
| C-S | C[S]=O + [c]1cccnc1 | 65.2 |
| C-S | [CH3] + O=[S]c1cccnc1 | 51.6 |

CSc1ncccc1C:

| bond | radicals formed | bond dissociation enthalpy (kcal/mol) |
| --- | --- | --- |
| C-H | CSc1nc[c]cc1C + [H] | 113.8 |
| C-H | CSc1ncc[c]c1C + [H] | 112.0 |
| C-H | CSc1n[c]ccc1C + [H] | 107.9 |
| C-C | CSc1[c]cccn1 + [CH3] | 105.4 |
| C-H | [CH2]Sc1ncccc1C + [H] | 94.8 |
| C-H | [CH2]c1cccnc1SC + [H] | 90.1 |
| C-S | C[S] + Cc1[c]nccc1 | 85.0 |
| C-S | [CH3] + Cc1cccnc1[S] | 74.6 |

CSc1ncccc1O:

| bond | radicals formed | bond dissociation enthalpy (kcal/mol) |
| --- | --- | --- |
| C-H | CSc1ncc[c]c1O + [H] | 114.3 |
| C-O | CSc1[c]cccn1 + [OH] | 112.4 |
| C-H | CSc1n[c]ccc1O + [H] | 108.8 |
| C-H | [CH2]Sc1ncccc1O + [H] | 95.2 |
| O-H | CSc1ncccc1[O] + [H] | 83.9 |
| C-S | C[S] + Oc1[c]nccc1 | 83.9 |
| C-S | [CH3] + Oc1cccnc1[S] | 66.7 |

Cc1cccnc1:

| bond | radicals formed | bond dissociation enthalpy (kcal/mol) |
| --- | --- | --- |
| C-H | Cc1c[c]cnc1 + [H] | 112.8 |
| C-H | Cc1[c]ccnc1 + [H] | 111.6 |
| C-H | Cc1cc[c]nc1 + [H] | 107.4 |
| C-H | Cc1[c]nccc1 + [H] | 106.7 |
| C-C | [CH3] + [c]1cccnc1 | 103.8 |
| C-H | [CH2]c1cccnc1 + [H] | 89.9 |

Cc1cccnc1C=O:

| bond | radicals formed | bond dissociation enthalpy (kcal/mol) |
| --- | --- | --- |
| C-H | Cc1c[c]cnc1C=O + [H] | 113.2 |
| C-H | Cc1[c]ccnc1C=O + [H] | 112.4 |
| C-H | Cc1cc[c]nc1C=O + [H] | 108.0 |
| C-C | [CH3] + O=Cc1[c]cccn1 | 105.3 |
| C-H | Cc1cccnc1[C]=O + [H] | 93.0 |
| C-C | Cc1[c]nccc1 + [CH]=O | 92.9 |
| C-H | [CH2]c1cccnc1C=O + [H] | 90.0 |